Geometry and vibrations (computed, gas phase, Å, at the energy minimum)

C=CCC[P@H]c1ccc([N+](=O)[O-])cc1, C10H12NO2P

Vibrational wavenumbers, cm⁻¹: 23, 34, 55, 59, 100, 130, 136, 195, 254, 290, 306, 317, 378, 411, 436, 491, 520, 528, 625, 636, 652, 694, 709, 735, 759, 851, 858, 864, 866, 903, 929, 941, 975, 986, 997, 1021, 1035, 1047, 1089, 1118, 1123, 1136, 1203, 1223, 1230, 1310, 1315, 1324, 1340, 1355, 1385, 1421, 1452, 1462, 1489, 1520, 1580, 1631, 1645, 1694, 2420, 3021, 3035, 3075, 3085, 3134, 3143, 3175, 3193, 3231, 3233, 3235
Zero-point energy: 126.9 kcal/mol
Entropy at 298.15 K (vibrations below 60 cm^-1 counted as 60): 496.4 J/(mol K)
Rotational constants (GHz): 1.150, 0.320, 0.286

26
C=CCC[P@H]c1ccc([N+](=O)[O-])cc1 C10H12NO2P
H 2.19 0.25 2.93
H 0.05 -1.98 -0.63
H 1.72 -1.71 1.02
H 0.18 2.52 -2.68
C 1.08 1.19 -1.23
C 0.17 1.54 -2.22
C 1.60 0.53 2.05
C -0.77 0.60 -2.62
C -0.82 -0.67 -2.08
H 0.27 -1.36 3.68
H -1.56 -1.37 -2.42
H -0.48 0.66 1.48
O -1.67 2.09 -4.13
H -1.79 -1.38 1.42
H 1.83 1.91 -0.92
C 1.05 -0.08 -0.64
H -0.15 1.12 3.14
C 0.11 0.39 2.36
H 1.85 1.57 1.84
P 2.28 -0.47 0.65
O -2.54 0.12 -4.00
C -1.22 -1.73 2.27
N -1.73 0.96 -3.66
C 0.09 -1.00 -1.08
C -0.27 -0.98 2.83
H -1.46 -2.71 2.66

N[C@]1(S(N)(=O)=O)OC[C@@H]2CC[C@H]21, C6H12N2O3S

Vibrational wavenumbers, cm⁻¹: 58, 97, 134, 183, 225, 248, 265, 276, 318, 333, 349, 372, 421, 485, 496, 522, 576, 599, 645, 655, 698, 825, 834, 874, 891, 917, 930, 948, 977, 991, 1054, 1064, 1083, 1138, 1143, 1176, 1184, 1195, 1211, 1233, 1245, 1251, 1274, 1316, 1323, 1362, 1386, 1413, 1442, 1492, 1508, 1525, 1582, 1654, 3028, 3054, 3072, 3088, 3095, 3139, 3144, 3158, 3500, 3538, 3590, 3655
Zero-point energy: 123.6 kcal/mol
Entropy at 298.15 K (vibrations below 60 cm^-1 counted as 60): 434.7 J/(mol K)
Rotational constants (GHz): 1.402, 0.741, 0.672

24
N[C@]1(S(N)(=O)=O)OC[C@@H]2CC[C@H]21 C6H12N2O3S
H 1.40 -0.66 1.94
H 1.11 -2.39 1.58
H 0.79 -0.53 -2.59
N -2.09 -0.73 -0.50
H -2.44 -1.15 0.35
C 0.87 0.28 -1.86
H 3.38 -0.94 0.37
N -2.23 2.20 0.38
C 0.31 -0.93 0.04
O 0.10 1.94 1.29
H 1.29 1.17 -2.32
O -0.48 0.66 -1.42
C 1.28 -1.40 1.15
H -2.98 2.40 1.02
H 0.13 -1.80 -0.60
C 1.47 -0.16 -0.55
H 2.45 -2.14 -0.56
C -0.87 -0.03 -0.24
S -1.11 1.22 1.07
H 1.61 0.74 0.06
H -2.79 -0.08 -0.84
O -1.78 0.56 2.16
H -1.82 3.03 -0.02
C 2.39 -1.25 0.06

NC[C@H](CO)c1cccnc1C(=O)NC=O, C10H13N3O3

Vibrational wavenumbers, cm⁻¹: 24, 60, 77, 95, 119, 122, 155, 163, 198, 201, 234, 259, 262, 299, 315, 324, 344, 381, 442, 475, 554, 571, 609, 652, 687, 715, 762, 784, 829, 835, 860, 872, 920, 960, 978, 1019, 1026, 1055, 1063, 1084, 1087, 1095, 1139, 1155, 1175, 1201, 1205, 1235, 1249, 1282, 1304, 1314, 1322, 1368, 1376, 1396, 1417, 1449, 1470, 1485, 1502, 1511, 1523, 1614, 1634, 1656, 1751, 1787, 3015, 3021, 3074, 3080, 3106, 3114, 3182, 3203, 3216, 3514, 3568, 3603, 3854
Zero-point energy: 146.7 kcal/mol
Entropy at 298.15 K (vibrations below 60 cm^-1 counted as 60): 523.0 J/(mol K)
Rotational constants (GHz): 0.800, 0.341, 0.254

29
NC[C@H](CO)c1cccnc1C(=O)NC=O C10H13N3O3
H -1.84 2.62 2.75
C 0.29 -1.64 -1.31
C 0.54 -3.56 -2.78
C -1.74 1.02 1.63
H 0.75 1.50 2.13
H -2.55 2.62 -1.77
H -2.60 2.93 -0.18
H -0.77 1.24 -1.66
N 2.24 -1.34 0.02
C 1.17 0.70 1.54
C -1.08 1.68 -0.71
H 3.97 -1.13 1.10
H 1.89 -2.92 -1.34
H -1.52 0.31 2.44
C 0.38 0.10 0.56
C -1.05 0.57 0.35
N 0.99 -2.75 -1.76
H -2.81 1.01 1.45
H -1.64 -0.25 -0.04
H 3.09 0.74 2.50
N -2.44 2.20 -0.86
C 0.99 -0.92 -0.19
O -1.32 2.34 1.99
C 2.97 -0.76 0.97
O -0.77 -1.30 -1.79
H -0.35 2.45 -0.45
O 1.17 -4.51 -3.18
H -0.43 -3.26 -3.17
C 2.47 0.28 1.75

CS[C@]1(Cl)c2cscc2C[C@@]2(C)CCSC[C@@H]21, C13H17ClS3

Vibrational wavenumbers, cm⁻¹: 55, 85, 89, 114, 130, 156, 190, 202, 214, 235, 252, 264, 268, 281, 291, 304, 324, 336, 365, 402, 424, 432, 488, 491, 565, 616, 627, 675, 694, 710, 721, 728, 752, 785, 791, 818, 838, 863, 882, 908, 918, 928, 945, 975, 981, 987, 996, 1042, 1069, 1080, 1131, 1147, 1168, 1184, 1188, 1204, 1211, 1227, 1262, 1278, 1302, 1333, 1348, 1352, 1357, 1369, 1388, 1418, 1424, 1465, 1470, 1470, 1478, 1479, 1487, 1496, 1505, 1509, 1578, 3010, 3015, 3025, 3035, 3046, 3050, 3063, 3067, 3069, 3107, 3111, 3123, 3133, 3143, 3147, 3241, 3257
Zero-point energy: 171.8 kcal/mol
Entropy at 298.15 K (vibrations below 60 cm^-1 counted as 60): 538.2 J/(mol K)
Rotational constants (GHz): 0.515, 0.265, 0.216

34
CS[C@]1(Cl)c2cscc2C[C@@]2(C)CCSC[C@@H]21 C13H17ClS3
H -3.54 0.27 1.10
S 1.11 1.86 1.08
H -2.30 1.06 -1.42
C -0.21 -0.55 0.91
C -0.86 -0.09 2.22
C -3.24 -0.78 1.15
C -2.44 -1.19 -0.07
C 1.67 -0.78 -2.87
C -1.15 -0.39 -0.32
C 0.95 -0.65 -1.71
H 3.12 2.35 -0.16
H 3.47 1.80 1.50
C -0.48 -1.04 -1.54
C -1.50 1.06 -0.67
C 2.81 2.40 0.88
H -2.19 -2.25 0.04
H 2.82 3.43 1.22
H 3.93 0.14 -0.36
S -2.31 -1.07 2.66
H -1.86 1.62 0.19
H -0.15 -0.21 3.04
C 1.77 -0.23 -0.62
H 1.30 -1.10 -3.84
H -3.07 -1.09 -0.96
H -4.15 -1.38 1.24
H -0.52 -2.13 -1.41
S 3.33 -0.45 -2.64
H -0.65 1.59 -1.08
H -1.14 0.96 2.18
H -0.02 -1.63 1.00
Cl 2.28 -0.70 1.98
C 3.09 -0.11 -0.99
C 1.20 0.08 0.73
H -1.06 -0.81 -2.44